## Heats of reaction, calculated (isolated molecules, 298.15 K, ±3 kJ/mol)

reaction: type | reaction enthalpy (kJ/mol)
CC(=O)ON1CCOC(N)C1 + C ⇌ CC + NC1CN(OC=O)CCO1: exchange of groups with methane | 40.9
CC(=O)ON1CCOC(N)C1 + ClCl ⇌ CC(=O)ON1CCOC(N)(Cl)C1 + Cl: chlorination of a saturated carbon | -134.3
CC(=O)ON1CCOC(N)C1 + ClCl ⇌ CC(=O)ON1CC(N)OCC1Cl + Cl: chlorination of a saturated carbon | -128.2
N#CCC1CCC1 + ClCl ⇌ N#CC(Cl)C1CCC1 + Cl: chlorination of a saturated carbon | -102.7
N#CCC1CCC1 + C ⇌ C#N + CCC1CCC1: exchange of groups with methane | 44.7
N#CCC1CCC1 + [H][H] ⇌ CCCCCC#N: opening of the four-membered ring with hydrogen | -141.0
N#CCC1CCC1 + ClCl ⇌ N#CCC1CC(Cl)C1 + Cl: chlorination of a saturated carbon | -129.9
N#CCC1CCC1 + O ⇌ NC(=O)CC1CCC1: addition of water to the C≡N bond | -67.2
N#CCC1CCC1 + [H][H] ⇌ CCC(C)CC#N: opening of the four-membered ring with hydrogen | -148.2
N#CCC1CCC1 + C ⇌ CC#N + CC1CCC1: exchange of groups with methane | 11.7
CC(C)(C)c1cc(N)cc(N)n1 + ClCl ⇌ CC(C)(C)c1cc(N)c(Cl)c(N)n1 + Cl: chlorination of the aromatic ring | -129.8
CC(C)(C)c1cc(N)cc(N)n1 + ClCl ⇌ CC(C)(C)c1nc(N)cc(N)c1Cl + Cl: chlorination of the aromatic ring | -106.3
CC(C)(C)c1cc(N)cc(N)n1 + O[N+](=O)[O-] ⇌ CC(C)(C)c1nc(N)cc(N)c1[N+](=O)[O-] + O: nitration of the aromatic ring with nitric acid | -101.2
CC(C)(C)c1cc(N)cc(N)n1 + ClCl ⇌ CC(C)(CCl)c1cc(N)cc(N)n1 + Cl: chlorination of a saturated carbon | -123.7
CC(C)(C)c1cc(N)cc(N)n1 + O[N+](=O)[O-] ⇌ CC(C)(C)c1cc(N)c([N+](=O)[O-])c(N)n1 + O: nitration of the aromatic ring with nitric acid | -143.4
CS(=O)c1cc(-c2ccc(Cl)cc2)no1 + O[N+](=O)[O-] ⇌ CS(=O)c1cc(-c2ccc(Cl)cc2[N+](=O)[O-])no1 + O: nitration of the aromatic ring with nitric acid | -96.7
CS(=O)c1cc(-c2ccc(Cl)cc2)no1 + ClCl ⇌ O=S(CCl)c1cc(-c2ccc(Cl)cc2)no1 + Cl: chlorination of a saturated carbon | -97.9
CS(=O)c1cc(-c2ccc(Cl)cc2)no1 + ClCl ⇌ CS(=O)c1cc(-c2ccc(Cl)c(Cl)c2)no1 + Cl: chlorination of the aromatic ring | -112.1
CS(=O)c1cc(-c2ccc(Cl)cc2)no1 + ClCl ⇌ CS(=O)c1cc(-c2ccc(Cl)cc2Cl)no1 + Cl: chlorination of the aromatic ring | -110.7
CS(=O)c1cc(-c2ccc(Cl)cc2)no1 + O[N+](=O)[O-] ⇌ CS(=O)c1onc(-c2ccc(Cl)cc2)c1[N+](=O)[O-] + O: nitration of the aromatic ring with nitric acid | -79.1